Enthalpies of isomers of C12H15NO2 (calculated, isolated molecules, 298.15 K, ±1 kJ/mol):

| isomer | relative enthalpy (kJ/mol) |
| --- | --- |
| CC(=O)O[C@H]1CC[C@@H]1c1ccc(N)cc1 | 0 |
| CC(=O)O[C@H]1CC[C@H]1c1ccc(N)cc1 | 2 |